Distorted molecules, computed positions (Å) and forces (kcal/mol/Å, ±0.2). Atoms in the order of the SMILES, hydrogens last

CC(=O)C/C=C/C=C\C=C\c1ccncc1

Energy above the relaxed shape: 70.0 kcal/mol

atom x y z Fx Fy Fz
C1 3.146 -1.378 -4.857 55.7 -62.5 -17.2
C2 1.710 -1.343 -4.508 20.0 -30.6 -6.2
O3 0.945 -1.020 -5.368 -35.2 13.1 -7.0
C4 1.325 -1.911 -3.156 -32.5 68.4 -21.6
C5 -0.027 -1.503 -2.771 -70.3 8.7 18.2
C6 -0.391 -0.963 -1.551 -56.9 -8.4 -104.3
C7 -1.848 -0.541 -1.381 216.0 50.3 220.4
C8 -2.170 -0.012 -0.134 -84.1 1.7 -48.7
C9 -1.398 0.398 0.976 32.5 -9.0 42.9
C10 -1.881 0.934 2.159 -14.3 -12.9 -83.6
C11 -1.064 1.316 3.256 -34.7 34.9 50.5
C12 0.253 1.103 3.464 82.9 -50.8 -45.7
C13 0.932 1.519 4.623 41.0 1.1 -45.1
N14 0.312 2.250 5.498 97.1 -15.1 48.6
C15 -0.941 2.362 5.365 -59.6 93.2 117.4
C16 -1.648 2.037 4.344 -126.2 -52.1 -125.8
H17 3.700 -2.430 -4.578 -36.0 56.1 -12.1
H18 3.297 -1.213 -5.951 -6.7 -3.2 22.2
H19 3.700 -0.637 -4.332 11.0 15.7 13.5
H20 1.951 -1.505 -2.434 39.2 5.3 30.3
H21 1.348 -2.929 -3.193 14.4 -67.0 -4.2
H22 -0.860 -1.691 -3.523 27.5 4.9 22.7
H23 0.399 -0.675 -0.944 21.4 10.6 38.5
H24 -2.474 -0.783 -2.009 -144.0 -52.5 -144.8
H25 -3.301 0.165 -0.008 38.4 -2.1 -1.8
H26 -0.329 0.138 0.974 -9.2 5.7 -4.3
H27 -2.949 1.200 2.068 13.2 -1.2 19.5
H28 0.869 0.569 2.654 -21.0 16.8 31.9
H29 2.067 1.411 4.691 -41.3 -0.2 0.4
H30 -1.449 2.955 6.178 10.5 -15.8 -16.9
H31 -2.794 2.220 4.248 51.2 -3.1 12.2

COC(=O)[C@](O)(C#N)CC1CC1

Energy above the relaxed shape: 24.2 kcal/mol

atom x y z Fx Fy Fz
C1 -1.387 2.090 1.459 -82.1 13.9 -29.3
O2 -0.904 0.803 1.353 10.9 -34.4 -16.3
C3 -1.367 0.145 0.290 49.3 -35.4 42.1
O4 -2.132 0.546 -0.495 -46.3 29.5 -44.7
C5 -0.785 -1.272 0.211 -44.5 -32.3 6.7
O6 -1.378 -1.936 -0.938 29.2 4.0 22.8
C7 -1.305 -2.032 1.455 29.0 14.1 -18.0
N8 -1.474 -2.623 2.438 -5.7 3.2 -6.2
C9 0.751 -1.299 0.136 -23.9 6.0 -68.6
C10 1.143 -0.415 -1.106 -35.5 -77.0 -14.6
C11 2.551 0.012 -1.187 -13.1 22.3 35.8
C12 1.342 1.003 -0.945 47.2 -27.4 -47.6
H13 -0.941 2.460 2.296 22.1 29.5 51.2
H14 -2.532 2.089 1.549 37.0 -1.1 3.2
H15 -1.198 2.710 0.596 9.8 -0.2 -8.4
H16 -2.089 -1.401 -1.302 0.7 9.6 6.4
H17 1.026 -2.349 -0.080 3.7 14.5 12.4
H18 1.181 -0.843 0.991 9.3 -1.6 23.1
H19 0.680 -0.791 -2.077 12.5 14.9 34.2
H20 3.141 -0.202 -0.289 -1.6 4.2 -12.8
H21 3.060 0.046 -2.117 5.7 0.6 -12.2
H22 1.142 1.672 -1.708 -10.9 17.4 -41.2
H23 1.302 1.507 -0.083 -2.9 25.6 82.1

C=C(C(C)C)C1CC1

Energy above the relaxed shape: 96.9 kcal/mol

atom x y z Fx Fy Fz
C1 -0.793 -0.083 1.930 59.6 7.1 -111.5
C2 0.029 -0.002 0.401 -176.2 -41.7 341.0
C3 0.708 -1.166 0.285 80.3 -71.6 -71.5
C4 2.181 -0.760 0.225 19.6 -15.3 -4.2
C5 0.255 -1.713 -1.067 10.8 -23.4 -13.9
C6 -0.268 1.148 -0.158 19.7 109.5 -112.0
C7 -1.427 1.235 -1.125 -7.0 14.2 -15.5
C8 -1.314 2.210 0.012 -5.1 -14.4 11.7
H9 -1.389 0.736 2.305 1.7 3.2 -4.1
H10 -0.717 -0.965 2.551 3.4 -3.8 -5.2
H11 0.611 -1.963 1.027 -11.1 15.3 5.1
H12 2.801 -1.623 -0.020 3.1 0.4 -0.3
H13 2.516 -0.357 1.181 -2.4 -0.3 -0.3
H14 2.351 -0.005 -0.542 0.0 0.1 -0.7
H15 -0.792 -2.015 -1.041 0.4 1.1 1.8
H16 0.368 -0.961 -1.849 0.6 -0.3 0.2
H17 0.855 -2.580 -1.344 -0.8 -2.0 -3.4
H18 0.675 1.493 -0.563 -0.5 23.5 -18.0
H19 -1.232 1.587 -2.127 -1.7 1.1 -0.8
H20 -2.182 0.468 -1.041 2.3 -1.4 2.3
H21 -2.015 2.107 0.825 -0.9 0.2 -1.1
H22 -1.032 3.225 -0.218 4.2 -1.7 0.4

O=C[C@H](CO)CBr

Energy above the relaxed shape: 47.6 kcal/mol

atom x y z Fx Fy Fz
O1 0.501 -0.962 2.049 -106.0 5.4 -76.4
C2 -0.527 -0.896 1.207 218.8 21.0 63.0
C3 -0.315 -0.413 -0.162 55.6 47.8 -51.1
C4 1.234 0.011 -0.665 -42.2 -115.7 162.2
O5 1.753 0.924 0.244 21.1 -31.4 75.1
C6 -1.111 0.829 -0.342 -62.3 -4.9 -5.4
Br7 -1.626 1.299 -2.216 14.7 -5.1 15.4
H8 -1.416 -1.231 1.510 -85.5 -28.8 28.9
H9 -0.628 -1.201 -0.808 -13.8 -12.6 -17.3
H10 1.670 -1.005 -0.433 10.0 22.1 -24.9
H11 1.250 0.252 -1.631 1.4 31.8 -82.3
H12 1.880 0.341 1.179 -17.0 53.9 -86.5
H13 -2.107 0.586 0.048 0.0 16.6 3.0
H14 -0.707 1.708 0.144 5.1 -0.2 -3.6